# Computed tautomers (gas phase, 298.15 K, from a machine-learned potential, ±1.5 kJ/mol)

{"tautomer_a": "O=C(CC1CO1)NO", "tautomer_b": "ON=C(O)CC1CO1", "delta_h_a_to_b_kj_per_mol": 14, "delta_g_a_to_b_kj_per_mol": 11}
{"tautomer_a": "O=C(CC1CO1)NO", "tautomer_b": "O=NC(O)CC1CO1", "delta_h_a_to_b_kj_per_mol": 108, "delta_g_a_to_b_kj_per_mol": 105}
{"tautomer_a": "O=C(CC1CO1)NO", "tautomer_b": "ONC(O)=CC1CO1", "delta_h_a_to_b_kj_per_mol": 80, "delta_g_a_to_b_kj_per_mol": 79}
{"tautomer_a": "O=[N+]([O-])CCCO", "tautomer_b": "[O-][N+](O)=CCCO", "delta_h_a_to_b_kj_per_mol": 48, "delta_g_a_to_b_kj_per_mol": 50}
{"tautomer_a": "COC(=O)C(Cl)Cl", "tautomer_b": "COC(O)=C(Cl)Cl", "delta_h_a_to_b_kj_per_mol": 101, "delta_g_a_to_b_kj_per_mol": 100}
{"tautomer_a": "O=[N+]([O-])C1CCCC1O", "tautomer_b": "[O-][N+](O)=C1CCCC1O", "delta_h_a_to_b_kj_per_mol": 36, "delta_g_a_to_b_kj_per_mol": 37}
{"tautomer_a": "Nc1ccnc(S)c1", "tautomer_b": "Nc1cc[nH]c(=S)c1", "delta_h_a_to_b_kj_per_mol": 1, "delta_g_a_to_b_kj_per_mol": 3}
{"tautomer_a": "Nc1ccnc(S)c1", "tautomer_b": "N=C1CC=NC(=S)C1", "delta_h_a_to_b_kj_per_mol": 131, "delta_g_a_to_b_kj_per_mol": 130}
{"tautomer_a": "Nc1ccnc(S)c1", "tautomer_b": "NC1=CC(=S)N=CC1", "delta_h_a_to_b_kj_per_mol": 101, "delta_g_a_to_b_kj_per_mol": 99}
{"tautomer_a": "Sc1nccc(Cl)n1", "tautomer_b": "S=c1nccc(Cl)[nH]1", "delta_h_a_to_b_kj_per_mol": 43, "delta_g_a_to_b_kj_per_mol": 43}
{"tautomer_a": "Sc1nccc(Cl)n1", "tautomer_b": "S=c1nc(Cl)cc[nH]1", "delta_h_a_to_b_kj_per_mol": 27, "delta_g_a_to_b_kj_per_mol": 27}